Isomers of C9H16O3S, calculated (isolated molecules, 298.15 K, ±0.2 kcal/mol):

isomer                                   enthalpy above the lowest of these (kcal/mol)
C[S@@](=O)[C@H]1COC(=O)[C@@H]1C(C)(C)C   0.0
C[S@@](=O)[C@@H]1COC(=O)[C@H]1C(C)(C)C   0.3
C[S@@](=O)[C@H]1COC(=O)[C@H]1C(C)(C)C    3.4
C[S@@](=O)[C@@H]1COC(=O)[C@@H]1C(C)(C)C  5.7